Conformers (calculated, gas phase, atoms numbered as in the SMILES, hydrogens last, from a machine-learned potential, ±0.4 kJ/mol)

**COc1ccc(/C=C\C(=O)OCCCl)cc1**

conformer	shape	relative energy (kJ/mol)
1	C1-O2-C3-C4 0°; C5-C6-C7-C8 176°; C7-C8-C9-O10 3°; C8-C9-O11-C12 -179°; C9-O11-C12-C13 -80°	0.00
2	C1-O2-C3-C4 -179°; C5-C6-C7-C8 180°; C7-C8-C9-O10 1°; C8-C9-O11-C12 -180°; C9-O11-C12-C13 78°	0.31
3	C1-O2-C3-C4 178°; C5-C6-C7-C8 -140°; C7-C8-C9-O10 -136°; C8-C9-O11-C12 180°; C9-O11-C12-C13 82°	4.55
4	C1-O2-C3-C4 2°; C5-C6-C7-C8 -38°; C7-C8-C9-O10 136°; C8-C9-O11-C12 172°; C9-O11-C12-C13 -169°	4.68
5	C1-O2-C3-C4 179°; C5-C6-C7-C8 -45°; C7-C8-C9-O10 149°; C8-C9-O11-C12 176°; C9-O11-C12-C13 -166°	6.02

**C[C@H](NCCl)c1cccc(/C=N/c2cn[nH]c2)c1P(C)C**

conformer	shape	relative energy (kJ/mol)
1	C1-C2-N3-C4 62°; C2-N3-C4-Cl5 58°; C1-C2-C6-C7 71°; C9-C10-C11-N12 14°; C11-N12-C13-C14 -3°	0.00
2	C1-C2-N3-C4 160°; C2-N3-C4-Cl5 69°; C1-C2-C6-C7 68°; C9-C10-C11-N12 -1°; C11-N12-C13-C14 11°	11.84
3	C1-C2-N3-C4 -80°; C2-N3-C4-Cl5 70°; C1-C2-C6-C7 17°; C9-C10-C11-N12 -26°; C11-N12-C13-C14 -176°	13.00
4	C1-C2-N3-C4 -82°; C2-N3-C4-Cl5 69°; C1-C2-C6-C7 19°; C9-C10-C11-N12 -12°; C11-N12-C13-C14 -151°	13.67
5	C1-C2-N3-C4 -71°; C2-N3-C4-Cl5 -76°; C1-C2-C6-C7 17°; C9-C10-C11-N12 -18°; C11-N12-C13-C14 -169°	14.16

**C[C@H](NCCl)c1cccc(/C=N\c2cn[nH]c2)c1P(C)C**

conformer	shape	relative energy (kJ/mol)
1	C1-C2-N3-C4 161°; C2-N3-C4-Cl5 72°; C1-C2-C6-C7 -106°; C9-C10-C11-N12 -72°; C11-N12-C13-C14 -12°	0.00
2	C1-C2-N3-C4 60°; C2-N3-C4-Cl5 58°; C1-C2-C6-C7 67°; C9-C10-C11-N12 -68°; C11-N12-C13-C14 -19°	3.11
3	C1-C2-N3-C4 46°; C2-N3-C4-Cl5 59°; C1-C2-C6-C7 -106°; C9-C10-C11-N12 -86°; C11-N12-C13-C14 5°	7.57
4	C1-C2-N3-C4 161°; C2-N3-C4-Cl5 69°; C1-C2-C6-C7 71°; C9-C10-C11-N12 -109°; C11-N12-C13-C14 -146°	12.65
5	C1-C2-N3-C4 180°; C2-N3-C4-Cl5 -76°; C1-C2-C6-C7 -103°; C9-C10-C11-N12 -84°; C11-N12-C13-C14 -174°	16.86

**C=C[C@H](O)C[C@@H](C=C)C(=O)OC**

conformer	shape	relative energy (kJ/mol)
1	C1-C2-C3-O4 -121°; C2-C3-O4-H17 54°; C2-C3-C5-C6 179°; C3-C5-C6-C7 64°; C5-C6-C7-C8 -112°	0.00
2	C1-C2-C3-O4 -121°; C2-C3-O4-H17 57°; C2-C3-C5-C6 178°; C3-C5-C6-C7 165°; C5-C6-C7-C8 -120°	3.05
3	C1-C2-C3-O4 132°; C2-C3-O4-H17 -74°; C2-C3-C5-C6 175°; C3-C5-C6-C7 163°; C5-C6-C7-C8 9°	3.54
4	C1-C2-C3-O4 -2°; C2-C3-O4-H17 -69°; C2-C3-C5-C6 56°; C3-C5-C6-C7 67°; C5-C6-C7-C8 -117°	3.55
5	C1-C2-C3-O4 5°; C2-C3-O4-H17 -162°; C2-C3-C5-C6 -147°; C3-C5-C6-C7 -179°; C5-C6-C7-C8 -119°; hydrogen bond O4-H···O10 1.91 Å	4.23